Calculated positions (Å), relaxed molecules. Atoms in no particular order

{"atoms": ["C", "N", "C", "C", "N", "C", "O", "H", "H", "C", "H", "C", "C", "H", "O", "C", "H", "H"],
 "positions": [[-0.896, 1.163, 1.207], [1.842, 0.778, -2.758], [-1.774, 0.079, 1.241], [2.018, -0.321, -0.714], [-4.067, 0.312, 2.428], [0.695, -0.178, -0.019], [1.852, -0.504, -2.128], [-2.11, -1.964, 0.672], [2.646, 0.553, -0.54], [-3.043, 0.209, 1.897], [-1.179, 2.095, 1.672], [-0.191, -1.255, 0.017], [0.333, 1.027, 0.574], [0.083, -2.19, -0.451], [1.655, 0.674, -3.907], [-1.422, -1.133, 0.641], [2.547, -1.21, -0.376], [1.013, 1.868, 0.54]]}

Bonds of each atom but hydrogen, with their lengths:
C1: C3 1.395, H11 1.079, C13 1.389
N2: O7 1.428, O15 1.169
C3: C1 1.395, C10 1.434, C16 1.397
C4: C6 1.501, O7 1.435, H9 1.090, H17 1.088
N5: C10 1.158
C6: C4 1.501, C12 1.395, C13 1.391
O7: N2 1.428, C4 1.435
C10: C3 1.434, N5 1.158
C12: C6 1.395, H14 1.081, C16 1.386
C13: C1 1.389, C6 1.391, H18 1.082
O15: N2 1.169
C16: C3 1.397, H8 1.079, C12 1.386

Double bond: N2=O15
Triple bond: N5#C10
Aromatic bonds: C1:C3, C1:C13, C3:C16, C6:C12, C6:C13, C12:C16

SMILES: N#Cc1ccc(CON=O)cc1

Atoms in the order of the SMILES: N5, C10, C3, C16, C12, C6, C4, O7, N2, O15, C13, C1

{"atoms": ["F", "N", "H", "C", "O", "B", "O", "H", "H"],
 "positions": [[0.198, 1.008, 2.193], [-0.062, -0.452, -1.205], [0.233, -1.325, 0.666], [-0.266, -0.447, 0.261], [0.968, -0.956, -1.625], [0.322, 0.871, 0.893], [-0.914, 0.093, -1.888], [0.86, 1.722, 0.264], [-1.338, -0.515, 0.442]]}

Bonds of each atom but hydrogen, with their lengths:
F1: B6 1.313
N2: C4 1.480, O5 1.221, O7 1.220
C4: N2 1.480, H3 1.088, B6 1.576, H9 1.089
O5: N2 1.221
B6: F1 1.313, C4 1.576, H8 1.187
O7: N2 1.220

Double bond: N2=O5

SMILES: O=[N+]([O-])CBF

Atoms in the order of the SMILES: O5, N2, O7, C4, B6, F1

{"atoms": ["H", "H", "C", "H", "H", "H", "C", "O", "H", "C", "H", "H", "C", "C", "H", "C", "C", "S", "H", "C"],
 "positions": [[-2.189, 3.71, -1.245], [2.108, -3.158, 1.11], [-1.905, 2.683, -1.016], [-2.04, 2.079, -1.912], [-2.583, 2.305, -0.252], [1.394, 0.835, -1.84], [-0.456, 2.619, -0.537], [-0.511, -2.26, 2.525], [0.206, 3.029, -1.3], [0.311, -1.042, 0.705], [0.911, -4.217, 1.889], [-0.336, 3.24, 0.352], [1.07, -0.83, -0.42], [0.218, -2.239, 1.551], [1.73, -1.574, -0.836], [0.889, 0.467, -0.96], [-0.003, 1.223, -0.243], [-0.624, 0.348, 1.098], [0.758, -3.787, 0.171], [1.055, -3.43, 1.157]]}

Bonds of each atom but hydrogen, with their lengths:
C3: H1 1.090, H4 1.089, H5 1.089, C7 1.527
C7: C3 1.527, H9 1.090, H12 1.091, C17 1.497
O8: C14 1.217
C10: C13 1.374, C14 1.469, S18 1.721
C13: C10 1.374, H15 1.078, C16 1.417
C14: O8 1.217, C10 1.469, C20 1.508
C16: H6 1.079, C13 1.417, C17 1.372
C17: C7 1.497, C16 1.372, S18 1.717
S18: C10 1.721, C17 1.717
C20: H2 1.089, H11 1.084, C14 1.508, H19 1.090

Double bond: O8=C14
Aromatic bonds: C10:C13, C10:S18, C13:C16, C16:C17, C17:S18

SMILES: CCc1ccc(C(C)=O)s1

Atoms in the order of the SMILES: C3, C7, C17, C16, C13, C10, C14, C20, O8, S18

{"atoms": ["H", "H", "H", "C", "H", "H", "C", "H", "H", "C", "C", "H", "C", "H", "C", "H", "C", "H", "H", "C", "C", "H", "C", "C", "H"],
 "positions": [[2.847, 0.819, -0.905], [-3.921, 1.877, 4.887], [-4.622, 1.277, 3.385], [1.603, -1.104, -2.249], [2.595, -3.499, -3.186], [-4.523, 3.013, 3.681], [0.067, 1.358, 1.051], [0.819, -1.941, -4.034], [-0.147, -2.25, -2.603], [-4.007, 2.063, 3.818], [-1.602, 2.115, 2.665], [0.387, 2.887, 2.461], [-0.314, 2.16, 2.067], [2.056, 2.165, 0.878], [1.57, -3.544, -2.819], [-0.645, 0.638, 0.671], [1.833, 0.658, -0.557], [1.603, -3.841, -1.771], [0.067, -0.572, -0.936], [1.383, 1.426, 0.459], [-2.691, 2.095, 3.191], [2.628, -0.912, -2.556], [0.878, -2.191, -2.972], [1.088, -0.377, -1.245], [1.047, -4.317, -3.379]]}

Bonds of each atom but hydrogen, with their lengths:
C4: H22 1.087, C23 1.493, C24 1.342
C7: C13 1.349, H16 1.082, C20 1.445
C10: H2 1.088, H3 1.088, H6 1.090, C21 1.458
C11: C13 1.421, C21 1.210
C13: C7 1.349, C11 1.421, H12 1.084
C15: H5 1.090, H18 1.090, C23 1.527, H25 1.088
C17: H1 1.084, C20 1.351, C24 1.449
C20: C7 1.445, H14 1.084, C17 1.351
C21: C10 1.458, C11 1.210
C23: C4 1.493, H8 1.093, H9 1.091, C15 1.527
C24: C4 1.342, C17 1.449, H19 1.084

Double bonds: C4=C24, C7=C13, C17=C20
Triple bond: C11#C21

SMILES: CC#C/C=C/C=C\C=C\CC

Atoms in the order of the SMILES: C10, C21, C11, C13, C7, C20, C17, C24, C4, C23, C15